Reaction enthalpies from bond strengths (calculated, isolated molecules, 298.15 K, bond dissociation enthalpies in kcal/mol, ±0.6 kcal/mol)

Cc1ccc(C2CCOC2=O)cc1 + [H][H] -> Cc1ccccc1 + O=C1CCCO1; broken C-C in Cc1ccc(C2CCOC2=O)cc1 97.3, H-H in [H][H] 104.1; formed C-H in Cc1ccccc1 112.9, C-H in O=C1CCCO1 95.4; ΔH 201.4 - 208.3 = -6.9 kcal/mol

O=C(O)CCC(O)=Cc1ccccc1 + O -> OO + O=CCCC(O)=Cc1ccccc1; broken O-C in O=C(O)CCC(O)=Cc1ccccc1 111.1, O-H in O 118.6; formed O-O in OO 50.1, C-H in O=CCCC(O)=Cc1ccccc1 91.0; ΔH 229.7 - 141.1 = 88.6 kcal/mol

CC(CN)COC(F)(F)F + ClCl -> CC(Cl)COC(F)(F)F + NCCl; broken C-C in CC(CN)COC(F)(F)F 82.5, Cl-Cl in ClCl 57.8; formed C-Cl in CC(Cl)COC(F)(F)F 84.6, C-Cl in NCCl 81.9; ΔH 140.3 - 166.5 = -26.2 kcal/mol